# Bonds broken and formed (calculated, gas phase, 298.15 K, bond dissociation enthalpies in kcal/mol, ±0.5 kcal/mol)

CC(C)(C)N1CCOCC1 + water (O) → tert-butanol (CC(C)(C)O) + C1COCCN1: ΔH 4.5 kcal/mol
  broken: C-N in CC(C)(C)N1CCOCC1 75.9, O-H in water (O) 118.6
  formed: C-O in tert-butanol (CC(C)(C)O) 96.1, N-H in C1COCCN1 93.9

CC(C)C1CN(C#N)CCO1 + ammonia (N) → CC(C)N + N#CN1CCOCC1: ΔH 11.7 kcal/mol
  broken: C-C in CC(C)C1CN(C#N)CCO1 88.0, N-H in ammonia (N) 107.2
  formed: C-N in CC(C)N 85.9, C-H in N#CN1CCOCC1 97.6